Reaction energies, calculated (gas phase, 298.15 K, from a machine-learned potential, ±3 kJ/mol)

reaction	type	reaction enthalpy (kJ/mol)
C=Cc1cccc(C(=C)C)c1 + nitric acid, O[N+](=O)[O-] -> C=Cc1cc(C(=C)C)cc([N+](=O)[O-])c1 + water, O	nitration of the aromatic ring with nitric acid	-129.2
C=Cc1cccc(C(=C)C)c1 + hydrogen chloride, Cl -> C=Cc1cccc(C(C)(C)Cl)c1	addition of hydrogen chloride to the C=C bond	-59.0
C=Cc1cccc(C(=C)C)c1 + hydrogen, [H][H] -> C=C(C)c1cccc(CC)c1	hydrogenation of the C=C bond	-118.0
C=Cc1cccc(C(=C)C)c1 + chlorine, ClCl -> C=Cc1cc(Cl)cc(C(=C)C)c1 + hydrogen chloride, Cl	chlorination of the aromatic ring	-123.9
C=Cc1cccc(C(=C)C)c1 + hydrogen bromide, Br -> C=C(C)c1cccc(C(C)Br)c1	addition of hydrogen bromide to the C=C bond	-69.4
C=Cc1cccc(C(=C)C)c1 + nitric acid, O[N+](=O)[O-] -> C=Cc1cc(C(=C)C)ccc1[N+](=O)[O-] + water, O	nitration of the aromatic ring with nitric acid	-113.7
C=Cc1cccc(C(=C)C)c1 + hydrogen, [H][H] -> C=Cc1cccc(C(C)C)c1	hydrogenation of the C=C bond	-113.3
C=Cc1cccc(C(=C)C)c1 + water, O -> C=Cc1cccc(C(C)CO)c1	addition of water to the C=C bond	-26.9